A relaxed molecule: calculated positions (Å); atoms in the order of the SMILES, hydrogens last

# CC#C/C=C\[C@H](C=O)c1ccc(C(F)(F)F)cc1

Bonds of each atom but hydrogen, with their lengths:
C1: C2 1.459, H19 1.087, H20 1.090, H21 1.088
C2: C1 1.459, C3 1.210
C3: C2 1.210, C4 1.427
C4: C3 1.427, C5 1.340, H22 1.081
C5: C4 1.340, C6 1.498, H23 1.081
C6: C5 1.498, C7 1.515, C9 1.517, H24 1.094
C7: C6 1.515, O8 1.205, H25 1.105
O8: C7 1.205
C9: C6 1.517, C10 1.393, C18 1.397
C10: C9 1.393, C11 1.388, H26 1.082
C11: C10 1.388, C12 1.390, H27 1.080
C12: C11 1.390, C13 1.499, C17 1.391
C13: C12 1.499, F14 1.337, F15 1.337, F16 1.341
F14: C13 1.337
F15: C13 1.337
F16: C13 1.341
C17: C12 1.391, C18 1.388, H28 1.079
C18: C9 1.397, C17 1.388, H29 1.084

Positions:
C1 -3.189 -3.226 0.889
C2 -2.729 -1.928 1.370
C3 -2.358 -0.848 1.771
C4 -1.947 0.436 2.238
C5 -0.678 0.865 2.219
C6 0.461 0.042 1.699
C7 1.721 0.214 2.522
O8 1.853 1.014 3.414
C9 0.774 0.376 0.253
C10 0.331 -0.456 -0.773
C11 0.590 -0.140 -2.100
C12 1.298 1.016 -2.407
C13 1.631 1.336 -3.833
F14 0.749 0.805 -4.686
F15 1.659 2.654 -4.055
F16 2.837 0.860 -4.177
C17 1.746 1.857 -1.393
C18 1.481 1.537 -0.069
H19 -4.273 -3.239 0.806
H20 -2.771 -3.448 -0.093
H21 -2.891 -4.019 1.572
H22 -2.723 1.087 2.617
H23 -0.443 1.855 2.585
H24 0.193 -1.018 1.742
H25 2.554 -0.450 2.230
H26 -0.232 -1.347 -0.528
H27 0.240 -0.786 -2.892
H28 2.292 2.755 -1.639
H29 1.824 2.197 0.719